Reaction energies, computed (isolated molecules, 298.15 K, ±0.03 eV):

reaction	reaction enthalpy (eV)	Gibbs energy of reaction (eV)
CC(C)(C)C1CCSN1 + ClCl -> CC(C)(C)C1NSCC1Cl + Cl	-1.275	-1.224
CC(C)(C)C1CCSN1 + C -> CC + CC(C)C1CCSN1	0.204	0.152
CC(C)(C)C1CCSN1 + ClCl -> CC(C)(CCl)C1CCSN1 + Cl	-1.270	-1.228
O=CC1NC(=O)C1Oc1ccccc1 + CO -> COC(O)C1NC(=O)C1Oc1ccccc1	-0.680	-0.110
O=CC1NC(=O)C1Oc1ccccc1 + O[N+](=O)[O-] -> O=CC1NC(=O)C1Oc1cccc([N+](=O)[O-])c1 + O	-1.289	-1.215
O=CC1NC(=O)C1Oc1ccccc1 + C -> C=O + CC1NC(=O)C1Oc1ccccc1	0.301	0.244
O=CC1NC(=O)C1Oc1ccccc1 + CN -> CN=CC1NC(=O)C1Oc1ccccc1 + O	-0.307	-0.239
O=CC1NC(=O)C1Oc1ccccc1 + [H][H] -> O=C1NC(CO)C1Oc1ccccc1	-0.909	-0.517
O=CC1NC(=O)C1Oc1ccccc1 + O -> O=C1NC(C(O)O)C1Oc1ccccc1	-0.414	0.100
O=CC1NC(=O)C1Oc1ccccc1 + ClCl -> O=CC1NC(=O)C1(Cl)Oc1ccccc1 + Cl	-1.270	-1.226
O=CC1NC(=O)C1Oc1ccccc1 + C#N -> N#CC(O)C1NC(=O)C1Oc1ccccc1	-0.678	-0.172